## Snake of single atoms of Al, Cl and H, Al6H4Cl2, calculated

Start (Å):
Al -0.02 0.05 0.08
Al 0.80 1.25 0.04
H 1.95 1.96 -0.04
H 3.10 1.05 0.03
Al 3.72 -0.21 0.12
H 4.69 -1.44 -0.02
Al 5.76 -2.07 -0.03
Al 6.83 -0.93 -0.04
Cl 7.59 0.46 -0.07
H 8.44 1.55 -0.07
Cl 9.71 1.65 0.03
Al 10.63 0.66 -0.10

Relaxed: Al6H3Cl and HCl
Energy released: 1305 kcal/mol, ±2%

Relaxed positions (Å):
Al 3.94 -1.33 -1.35
Al 3.99 1.23 -0.94
H 3.29 2.56 -1.40
H 5.58 1.23 -1.70
Al 4.09 -0.45 1.14
H 3.30 -1.72 0.20
Al 6.63 -0.81 1.36
Al 6.37 -0.29 -1.43
Cl 5.53 3.09 0.79
H 6.37 2.34 1.43
Cl 7.82 0.75 2.23
Al 6.29 -2.62 -0.41

Heated to 2200 K, 1.5 ps at each temperature: Al5H3, AlCl and HCl (hydrogen chloride)

* * *

## Spiral of single atoms of Be and O, Be14O15

Start (Å):
O (-0.47, 0.78, -0.06); Be (-1.33, -0.08, -0.03); O (-1.22, -1.38, -0.09); Be (0.14, -2.13, 0.08); O (1.61, -1.93, 0.05); Be (2.65, -0.84, 0.02); O (2.92, 0.63, -0.03); Be (2.41, 2.01, 0.06); O (1.50, 3.02, 0.04); Be (0.02, 3.48, -0.03); O (-1.49, 3.55, 0.04); Be (-2.80, 2.78, 0.06); O (-3.68, 1.59, 0.03); Be (-4.24, 0.32, 0.04); O (-4.31, -1.13, -0.03); Be (-3.82, -2.75, 0.01); O (-2.94, -3.84, -0.06); Be (-1.54, -4.61, -0.04); O (-0.39, -5.01, 0.11); Be (1.28, -4.99, -0.11); O (2.73, -4.64, 0.06); Be (3.98, -3.78, 0.03); O (4.88, -2.51, -0.00); Be (5.63, -1.24, 0.03); O (5.72, 0.26, -0.04); Be (5.86, 1.66, 0.03); O (5.10, 3.13, -0.05); Be (4.27, 4.36, 0.03); O (3.22, 5.52, 0.10)

Relaxed: Be14O15
Energy released: 355 kcal/mol, ±2%

Relaxed positions (Å):
O (-0.34, 1.25, -0.66); Be (-1.19, -0.04, -0.46); O (-0.91, -1.48, -0.44); Be (0.44, -2.23, -0.49); O (1.90, -1.94, -0.60); Be (3.07, -0.98, -0.49); O (3.35, 0.47, -0.52); Be (2.90, 1.87, -0.33); O (1.79, 2.92, -0.20); Be (0.39, 2.59, -0.40); O (-1.08, 3.33, -0.48); Be (-1.71, 1.93, -0.29); O (-2.62, 0.75, -0.10); Be (-3.79, -0.06, 0.19); O (-4.62, -1.18, 0.43); Be (-3.92, -2.44, 0.41); O (-2.84, -3.35, 0.30); Be (-1.47, -2.96, -0.04); O (-0.09, -3.68, -0.12); Be (1.14, -4.41, 0.18); O (2.55, -4.40, 0.32); Be (2.99, -3.03, -0.04); O (4.18, -2.03, 0.03); Be (5.21, -1.13, 0.54); O (5.69, 0.17, 0.82); Be (4.67, 1.14, 0.36); O (4.09, 2.56, 0.42); Be (3.02, 3.66, 0.61); O (2.88, 4.98, 1.29)